**Conformers (computed, gas phase, atoms numbered as in the SMILES, hydrogens last, from a machine-learned potential, ±0.4 kJ/mol)**

**O=S(=O)(C1CCCCCC1)[C@@]1(C(F)F)CNCSC1**

conformer: shape | energy above the lowest (kJ/mol)
- 1: O1-S2-C4-C5 176°; O1-S2-C11-C12 78°; S2-C11-C12-F13 -47°; S2 on C11 equatorial; C12 on C11 axial | 0.00
- 2: O1-S2-C4-C5 83°; O1-S2-C11-C12 160°; S2-C11-C12-F13 47°; S2 on C11 equatorial; C12 on C11 axial | 0.50
- 3: O1-S2-C4-C5 47°; O1-S2-C11-C12 73°; S2-C11-C12-F13 73°; S2 on C11 equatorial; C12 on C11 axial | 6.45
- 4: O1-S2-C4-C5 -77°; O1-S2-C11-C12 -160°; S2-C11-C12-F13 -48°; S2 on C11 equatorial; C12 on C11 axial | 7.74
- 5: O1-S2-C4-C5 -81°; O1-S2-C11-C12 -150°; S2-C11-C12-F13 -49°; S2 on C11 equatorial; C12 on C11 axial | 9.23

**C=C[C@@H](N)S/C=C\Cc1ccccc1**

- 1: C1-C2-C3-N4 2°; C2-C3-N4-H19 65°; C2-C3-S5-C6 -63°; C3-S5-C6-C7 -150°; C6-C7-C8-C9 -103° | 0.00
- 2: C1-C2-C3-N4 1°; C2-C3-N4-H19 64°; C2-C3-S5-C6 -64°; C3-S5-C6-C7 -119°; C6-C7-C8-C9 76° | 0.01
- 3: C1-C2-C3-N4 5°; C2-C3-N4-H19 -179°; C2-C3-S5-C6 168°; C3-S5-C6-C7 145°; C6-C7-C8-C9 102° | 1.40
- 4: C1-C2-C3-N4 -8°; C2-C3-N4-H19 -62°; C2-C3-S5-C6 -63°; C3-S5-C6-C7 164°; C6-C7-C8-C9 104° | 4.67